Heats of reaction, calculated (isolated molecules, 298.15 K, from a machine-learned potential, ±2 kJ/mol):

reaction	type	ΔH (kJ/mol)
NC(=O)CCBr + hydrogen chloride, Cl → NC(=O)CCCl + hydrogen bromide, Br	exchange of bromine for chlorine	9.0
NC(=O)CCBr + methane, C → CCCBr + formamide, NC=O	exchange of groups with methane	33.2
NC(=O)CCBr + ammonia, N → NCCC(N)=O + hydrogen bromide, Br	exchange of bromine for amino	12.6
NC(=O)CCBr + methane, C → acetamide, CC(N)=O + bromoethane, CCBr	exchange of groups with methane	9.5
NC(=O)CCBr + chlorine, ClCl → NC(=O)C(Cl)CBr + hydrogen chloride, Cl	chlorination of a saturated carbon	-116.2
NC(=O)CCBr → C=CC(N)=O + hydrogen bromide, Br	loss of hydrogen bromide	68.9
NC(=O)CCBr + water, O → ammonia, N + O=C(O)CCBr	hydrolysis of the C(=O)-N bond	4.6
NC(=O)CCBr + chlorine, ClCl → NC(=O)CC(Cl)Br + hydrogen chloride, Cl	chlorination of a saturated carbon	-109.1
CC(CO)C1CCC1 + methane, C → isopropylcyclobutane, CC(C)C1CCC1 + methanol, CO	exchange of groups with methane	22.0
CC(CO)C1CCC1 → CC(C=O)C1CCC1 + hydrogen, [H][H]	loss of hydrogen from the alcohol	70.9
CC(CO)C1CCC1 + hydrogen, [H][H] → CCC(C)C(C)CO	opening of the four-membered ring with hydrogen	-137.3
CC(CO)C1CCC1 + methane, C → ethane, CC + (2-hydroxyethyl)cyclobutane, OCCC1CCC1	exchange of groups with methane	19.1
CC(CO)C1CCC1 → isopropenylcyclobutane, C=C(C)C1CCC1 + water, O	loss of water	27.0
CC(CO)C1CCC1 + hydrogen, [H][H] → CCCCC(C)CO	opening of the four-membered ring with hydrogen	-138.1
CC(CO)C1CCC1 + chlorine, ClCl → OCC(CCl)C1CCC1 + hydrogen chloride, Cl	chlorination of a saturated carbon	-123.5
CC(CO)C1CCC1 + chlorine, ClCl → CC(Cl)(CO)C1CCC1 + hydrogen chloride, Cl	chlorination of a saturated carbon	-146.7
CC(=O)NC=[N+](C)[O-] + chlorine, ClCl → C[N+]([O-])=CNC(=O)CCl + hydrogen chloride, Cl	chlorination of a saturated carbon	-105.0
CC(=O)NC=[N+](C)[O-] + water, O → acetic acid, CC(=O)O + C[N+]([O-])=CN	hydrolysis of the C(=O)-N bond	12.9
CC(=O)NC=[N+](C)[O-] + methane, C → ethane, CC + C[N+]([O-])=CNC=O	exchange of groups with methane	40.3
CC(=O)NC=[N+](C)[O-] + chlorine, ClCl → CC(=O)NC=[N+]([O-])CCl + hydrogen chloride, Cl	chlorination of a saturated carbon	-101.7
CPC(C)=O + methylamine, CN → CN=C(C)PC + water, O	imine formation with methylamine	-3.4
CPC(C)=O + methanol, CO → COC(C)(O)PC	addition of methanol to the carbonyl group	-20.4
CPC(C)=O + hydroxylamine, NO → CPC(C)=NO + water, O	oxime formation	-46.1
CPC(C)=O + hydrogen cyanide, C#N → CPC(C)(O)C#N	addition of hydrogen cyanide to the carbonyl group	-40.6
CPC(C)=O + methane, C → ethane, CC + CPC=O	exchange of groups with methane	43.2
CPC(C)=O + chlorine, ClCl → CC(=O)PCCl + hydrogen chloride, Cl	chlorination of a saturated carbon	-105.8
CPC(C)=O + hydrogen, [H][H] → CPC(C)O	hydrogenation of the C=O bond	-54.6
CPC(C)=O + chlorine, ClCl → CPC(=O)CCl + hydrogen chloride, Cl	chlorination of a saturated carbon	-105.0
CSCC(=O)NCCO + hydrogen peroxide, OO → CS(=O)CC(=O)NCCO + water, O	oxidation of the sulfur atom with hydrogen peroxide	-232.4
CSCC(=O)NCCO + methane, C → CC(=O)NCCO + dimethyl sulfide, CSC	exchange of groups with methane	18.1
CSCC(=O)NCCO + water, O → CSCC(=O)O + ethanolamine, NCCO	hydrolysis of the C(=O)-N bond	36.4
CSCC(=O)NCCO + methane, C → CCNC(=O)CSC + methanol, CO	exchange of groups with methane	30.3
CSCC(=O)NCCO → C=CNC(=O)CSC + water, O	loss of water	29.4
CSCC(=O)NCCO + chlorine, ClCl → CSC(Cl)C(=O)NCCO + hydrogen chloride, Cl	chlorination of a saturated carbon	-104.6
CSCC(=O)NCCO + chlorine, ClCl → O=C(CSCCl)NCCO + hydrogen chloride, Cl	chlorination of a saturated carbon	-113.6
CSCC(=O)NCCO → CSCC(=O)NCC=O + hydrogen, [H][H]	loss of hydrogen from the alcohol	77.8
CC1OCOO1 + chlorine, ClCl → ClCC1OCOO1 + hydrogen chloride, Cl	chlorination of a saturated carbon	-107.6
CC1OCOO1 + chlorine, ClCl → CC1(Cl)OCOO1 + hydrogen chloride, Cl	chlorination of a saturated carbon	-136.2
SCCCCCC1CC1 + methane, C → CCCC1CC1 + CCCS	exchange of groups with methane	11.0
SCCCCCC1CC1 + hydrogen, [H][H] → CCCCCCCCS	opening of the three-membered ring with hydrogen	-147.7
SCCCCCC1CC1 + methane, C → ethylcyclopropane, CCC1CC1 + CCCCS	exchange of groups with methane	11.3
SCCCCCC1CC1 + chlorine, ClCl → SCCCCCC1CC1Cl + hydrogen chloride, Cl	chlorination of a saturated carbon	-119.3
SCCCCCC1CC1 + chlorine, ClCl → SCCCCCC1(Cl)CC1 + hydrogen chloride, Cl	chlorination of a saturated carbon	-128.4
SCCCCCC1CC1 + hydrogen, [H][H] → CC(C)CCCCCS	opening of the three-membered ring with hydrogen	-155.7
CC(C)(S)CC(F)(F)F + chlorine, ClCl → CC(C)(S)C(Cl)C(F)(F)F + hydrogen chloride, Cl	chlorination of a saturated carbon	-100.1
CC(C)(S)CC(F)(F)F + methane, C → CC(C)(C)S + CC(F)(F)F	exchange of groups with methane	-7.5
CC(C)(S)CC(F)(F)F + methane, C → CCC(C)(C)S + fluoroform, FC(F)F	exchange of groups with methane	29.8
CC(C)(S)CC(F)(F)F + chlorine, ClCl → CC(S)(CCl)CC(F)(F)F + hydrogen chloride, Cl	chlorination of a saturated carbon	-118.7
C#CCOCOCC=C + hydrogen, [H][H] → C#CCOCOCCC	hydrogenation of the C=C bond	-128.5
C#CCOCOCC=C + hydrogen chloride, Cl → C#CCOCOCC(C)Cl	addition of hydrogen chloride to the C=C bond	-73.0
C#CCOCOCC=C + hydrogen, [H][H] → C=CCOCOCC=C	hydrogenation of the C#C bond to C=C	-175.2
C#CCOCOCC=C + chlorine, ClCl → C#CCOCOC(Cl)C=C + hydrogen chloride, Cl	chlorination of a saturated carbon	-138.5
C#CCOCOCC=C + bromine, BrBr → C#CCOCOCC(Br)CBr	addition of bromine to the C=C bond	-119.8
C#CCOCOCC=C + methane, C → C#CCOCOCC + ethylene, C=C	exchange of groups with methane	19.1
C#CCOCOCC=C + water, O → C#CCOCOCC(C)O	addition of water to the C=C bond	-62.4
C#CCOCOCC=C + hydrogen bromide, Br → C#CCOCOCC(C)Br	addition of hydrogen bromide to the C=C bond	-83.3
Fc1cocc1Br + hydrogen chloride, Cl → Fc1cocc1Cl + hydrogen bromide, Br	exchange of bromine for chlorine	7.3
Fc1cocc1Br + nitric acid, O[N+](=O)[O-] → O=[N+]([O-])c1occ(Br)c1F + water, O	nitration of the aromatic ring with nitric acid	-89.6
Fc1cocc1Br + nitric acid, O[N+](=O)[O-] → O=[N+]([O-])c1occ(F)c1Br + water, O	nitration of the aromatic ring with nitric acid	-90.4
Fc1cocc1Br + chlorine, ClCl → Fc1c(Br)coc1Cl + hydrogen chloride, Cl	chlorination of the aromatic ring	-104.1
Fc1cocc1Br + chlorine, ClCl → Fc1coc(Cl)c1Br + hydrogen chloride, Cl	chlorination of the aromatic ring	-108.1
OB(O)c1cc[nH]c1 + nitric acid, O[N+](=O)[O-] → O=[N+]([O-])c1cc(B(O)O)c[nH]1 + water, O	nitration of the aromatic ring with nitric acid	-132.3
OB(O)c1cc[nH]c1 + nitric acid, O[N+](=O)[O-] → O=[N+]([O-])c1[nH]ccc1B(O)O + water, O	nitration of the aromatic ring with nitric acid	-115.4
OB(O)c1cc[nH]c1 + chlorine, ClCl → OB(O)c1cc[nH]c1Cl + hydrogen chloride, Cl	chlorination of the aromatic ring	-112.1
OB(O)c1cc[nH]c1 + chlorine, ClCl → OB(O)c1c[nH]cc1Cl + hydrogen chloride, Cl	chlorination of the aromatic ring	-135.1
CCCC=NCN + chlorine, ClCl → CCC(Cl)C=NCN + hydrogen chloride, Cl	chlorination of a saturated carbon	-124.9
CCCC=NCN + chlorine, ClCl → CC(Cl)CC=NCN + hydrogen chloride, Cl	chlorination of a saturated carbon	-129.5
CCCC=NCN + methane, C → CC=NCN + propane, CCC	exchange of groups with methane	10.4
CCCC=NCN + hydrogen, [H][H] → CCCCNCN	hydrogenation of the C=N bond	-80.9